**Reaction enthalpies from bond strengths, calculated (isolated molecules, 298.15 K, bond dissociation enthalpies in kcal/mol, from a machine-learned potential, ±0.6 kcal/mol)**

COC(=O)c1cncc(N)c1 + [H][H] → CO + Nc1cncc(C=O)c1; broken O-C in COC(=O)c1cncc(N)c1 100.8, H-H in [H][H] 104.1; formed O-H in CO 104.7, C-H in Nc1cncc(C=O)c1 91.3; ΔH 204.9 - 196.0 = 8.9 kcal/mol

C=CC1CCCC(OC(C)=O)C1 + ClCl → CC(=O)OCl + C=CC1CCCC(Cl)C1; broken O-C in C=CC1CCCC(OC(C)=O)C1 90.8, Cl-Cl in ClCl 57.8; formed O-Cl in CC(=O)OCl 47.0, C-Cl in C=CC1CCCC(Cl)C1 86.1; ΔH 148.6 - 133.1 = 15.5 kcal/mol